**Reaction thermochemistry, computed (isolated molecules, 298.15 K, ±0.03 eV)**

| reaction | type | ΔH (eV) |
| --- | --- | --- |
| CC(C)(C)COCS + C → CC(C)C + CCOCS | exchange of groups with methane | 0.230 |
| CC(C)(C)COCS + ClCl → CC(C)(CCl)COCS + Cl | chlorination of a saturated carbon | -1.258 |
| CC(C)(C)COCS + C → CC + CC(C)COCS | exchange of groups with methane | 0.234 |
| CC(C)(C)COCS + ClCl → CC(C)(C)C(Cl)OCS + Cl | chlorination of a saturated carbon | -1.479 |
| CC(C)COCC#N + O → CC(C)COCC(N)=O | addition of water to the C≡N bond | -0.935 |
| CC(C)COCC#N + ClCl → CC(C)(Cl)COCC#N + Cl | chlorination of a saturated carbon | -1.405 |
| CC(C)COCC#N + C → C#N + CCOCC(C)C | exchange of groups with methane | 0.223 |
| CC(C)COCC#N + ClCl → CC(C)COC(Cl)C#N + Cl | chlorination of a saturated carbon | -1.199 |
| CC(C)COCC(=O)O + CO → COC(=O)COCC(C)C + O | esterification with methanol | -0.218 |
| CC(C)COCC(=O)O + ClCl → CC(C)COC(Cl)C(=O)O + Cl | chlorination of a saturated carbon | -1.250 |
| CC(C)COCC(=O)O → COCC(C)C + O=C=O | loss of carbon dioxide | -0.315 |
| CC(C)COCC(=O)O + CN → CNC(=O)COCC(C)C + O | condensation of the acid with methylamine | -0.428 |
| CC(C)COCC(F)F + ClCl → CC(C)COC(Cl)C(F)F + Cl | chlorination of a saturated carbon | -1.366 |
| CC(C)COCC(F)F + ClCl → CC(C)COCC(F)(F)Cl + Cl | chlorination of a saturated carbon | -1.264 |
| CC(C)COCC(F)F + C → CCOCC(C)C + FCF | exchange of groups with methane | 0.280 |
| CC(C)COCC(N)=O + ClCl → CC(CCl)COCC(N)=O + Cl | chlorination of a saturated carbon | -1.288 |
| CC(C)COCC(N)=O + C → CCOCC(C)C + NC=O | exchange of groups with methane | 0.369 |
| CC(C)COCC(N)=O + O → CC(C)COCC(=O)O + N | hydrolysis of the C(=O)-N bond | 0.177 |
| CC(C)COCC(N)=O + ClCl → CC(C)COC(Cl)C(N)=O + Cl | chlorination of a saturated carbon | -1.310 |
| CC(C)COCC1CC1 + C → CCC + CCOCC1CC1 | exchange of groups with methane | 0.194 |
| CC(C)COCC1CC1 + ClCl → CC(C)COCC1CC1Cl + Cl | chlorination of a saturated carbon | -1.236 |
| CC(C)COCC1CC1 + [H][H] → CC(C)COCC(C)C | opening of the three-membered ring with hydrogen | -1.666 |
| CC(C)COCC1CC1 + C → CC + CCCOCC1CC1 | exchange of groups with methane | 0.193 |
| CC(C)COCCN + C → CCC + CCOCCN | exchange of groups with methane | 0.192 |
| CC(C)COCCN + C → CC + CCCOCCN | exchange of groups with methane | 0.195 |
| CC(C)COCCN + ClCl → CC(C)COCC(N)Cl + Cl | chlorination of a saturated carbon | -1.510 |
| CC(C)COCCN + ClCl → CC(CCl)COCCN + Cl | chlorination of a saturated carbon | -1.248 |
| CC(C)COCCO + C → CCOCC(C)C + CO | exchange of groups with methane | 0.286 |
| CC(C)COCCO + ClCl → CC(C)COCC(O)Cl + Cl | chlorination of a saturated carbon | -1.432 |
| CC(C)COCCO → CC(C)COCC=O + [H][H] | loss of hydrogen from the alcohol | 0.887 |
| CC(C)COCCO + ClCl → CC(C)C(Cl)OCCO + Cl | chlorination of a saturated carbon | -1.496 |